**Tautomers, calculated (isolated molecules, 298.15 K, from a machine-learned potential, ±0.02 eV)**

tautomer A,tautomer B,ΔH (A to B) (eV),ΔG (A to B) (eV),B at equilibrium (%)
CS(=O)(=O)CNC(O)=CCO,CS(=O)(=O)CNC(=O)CCO,-1.081,-1.050,>99
CS(=O)(=O)CN=C(O)CCO,CS(=O)(=O)CNC(=O)CCO,-0.638,-0.624,>99